**Geometry and vibrations (computed, gas phase, Å, at the energy minimum)**

B(C[C@@H]1CO1)C1CC1, C6H11BO:

Harmonic vibrations (cm^-1): 40, 54, 91, 120, 259, 283, 318, 373, 556, 642, 754, 794, 796, 827, 864, 879, 909, 928, 942, 960, 1052, 1076, 1085, 1102, 1139, 1144, 1159, 1177, 1189, 1213, 1220, 1230, 1277, 1299, 1404, 1418, 1461, 1477, 1511, 1534, 2566, 3006, 3044, 3107, 3119, 3150, 3154, 3172, 3201, 3236, 3250
Zero-point energy: 4.374 eV
Entropy at 298.15 K (vibrations below 60 cm^-1 counted as 60): 390.0 J/(mol K)
Rotational constants (GHz): 5.003, 1.015, 0.931

19
C6H11BO
C 2.349 -0.691 1.027
H 0.295 -1.330 0.539
C -0.786 1.151 -0.725
C -3.095 0.579 0.323
H 2.887 0.237 1.150
C 2.345 -1.326 -0.304
H 2.316 -2.403 -0.359
H -0.881 1.421 -1.783
H -3.247 1.627 0.550
B 0.687 0.679 -0.451
H 1.583 1.408 -0.775
H -1.892 -0.741 -0.927
C -1.861 0.177 -0.348
H 2.879 -0.839 -1.106
H -3.991 -0.020 0.223
H 2.322 -1.327 1.897
O -2.035 -0.045 1.057
C 1.062 -0.648 0.197
H -0.936 2.092 -0.182

C#C[C@@H]1CO[C@H](C(C)(C)C)[C@@H]1NN, C10H18N2O:

Harmonic vibrations (cm^-1): 17, 79, 133, 150, 164, 190, 205, 228, 252, 264, 274, 293, 307, 314, 346, 377, 387, 409, 456, 497, 542, 633, 643, 651, 724, 779, 788, 822, 850, 876, 916, 949, 959, 964, 987, 1015, 1023, 1044, 1057, 1088, 1102, 1116, 1147, 1185, 1222, 1246, 1261, 1282, 1291, 1317, 1323, 1340, 1357, 1371, 1390, 1392, 1397, 1407, 1430, 1485, 1498, 1500, 1509, 1512, 1516, 1519, 1537, 1671, 2164, 2929, 2998, 3024, 3028, 3040, 3083, 3093, 3100, 3109, 3112, 3122, 3128, 3136, 3146, 3458, 3461, 3470, 3577
Zero-point energy: 7.448 eV
Entropy at 298.15 K (vibrations below 60 cm^-1 counted as 60): 479.4 J/(mol K)
Rotational constants (GHz): 1.259, 0.618, 0.502

31
C10H18N2O
H 0.314 1.868 -1.685
C -1.196 -1.886 -0.022
N -1.539 0.626 -0.399
H -0.058 2.152 0.780
H -3.467 0.023 -0.556
H -3.122 1.477 -1.231
H -4.058 -1.431 2.322
H 3.366 -0.039 -0.635
H 3.511 1.516 0.189
H 1.930 2.544 -1.432
C 0.933 1.769 1.006
C -3.250 -1.549 1.643
H 0.899 1.211 1.941
H -1.461 -2.623 -0.779
C 0.056 -2.326 0.765
H -0.179 -2.793 1.717
C 0.741 -0.450 -0.238
H 1.747 1.009 -2.278
C -2.333 -1.707 0.875
N -2.783 0.534 -1.105
H 1.601 2.620 1.144
C -0.731 -0.537 -0.701
H -1.710 0.666 0.601
C 2.941 0.588 0.151
H 0.656 -3.011 0.155
H -0.775 -0.645 -1.782
C 1.351 1.621 -1.465
O 0.779 -1.140 1.007
H 3.058 0.070 1.102
H 1.310 -1.052 -0.965
C 1.466 0.892 -0.127

C#C[C@@H]1CO[C@H](C(C)(C)C)[C@H]1NN, C10H18N2O:

Harmonic vibrations (cm^-1): 39, 74, 97, 124, 148, 207, 211, 223, 237, 255, 275, 285, 305, 310, 329, 376, 391, 427, 449, 505, 530, 541, 601, 646, 656, 687, 786, 807, 906, 922, 951, 952, 955, 963, 984, 1028, 1031, 1055, 1079, 1084, 1110, 1144, 1166, 1172, 1218, 1248, 1262, 1270, 1294, 1304, 1307, 1337, 1356, 1364, 1397, 1399, 1405, 1415, 1432, 1486, 1486, 1494, 1508, 1511, 1516, 1523, 1531, 1692, 2169, 3008, 3014, 3028, 3030, 3034, 3040, 3065, 3100, 3102, 3108, 3114, 3116, 3120, 3123, 3459, 3461, 3512, 3566
Zero-point energy: 7.436 eV
Entropy at 298.15 K (vibrations below 60 cm^-1 counted as 60): 487.3 J/(mol K)
Rotational constants (GHz): 1.188, 0.589, 0.482

31
C10H18N2O
N -2.991 0.837 1.113
H -1.345 2.027 -1.313
C 2.912 0.000 0.922
H 2.957 0.861 1.591
H 0.298 1.343 -2.964
C -3.235 -0.226 -2.606
C -0.864 0.406 0.029
H 1.537 -1.627 2.589
O 1.131 1.026 -1.131
H -4.051 -0.699 -3.093
N -1.575 1.008 1.138
H 1.883 -1.460 -1.133
C 0.148 0.705 -2.096
C 1.466 -1.708 -0.157
H -1.402 2.006 1.152
H 0.792 1.537 0.814
H -0.105 -1.242 2.066
H -1.081 -0.663 0.043
C 1.473 -0.488 0.762
H 3.535 -0.789 1.345
C -2.314 0.320 -2.052
H 3.330 0.293 -0.040
C 0.648 0.663 0.169
H 0.894 0.006 2.796
H 0.463 -2.113 -0.300
H 0.218 -0.343 -2.406
C -1.180 0.949 -1.388
C 0.912 -0.859 2.133
H -3.334 0.762 0.161
H -3.196 -0.038 1.577
H 2.078 -2.498 0.279

C=NCC(N)=O, C3H6N2O:

Harmonic vibrations (cm^-1): 72, 98, 258, 307, 434, 484, 533, 575, 682, 708, 901, 1005, 1031, 1058, 1109, 1221, 1261, 1343, 1393, 1465, 1498, 1606, 1706, 1773, 3031, 3038, 3089, 3178, 3596, 3743
Zero-point energy: 2.616 eV
Entropy at 298.15 K (vibrations below 60 cm^-1 counted as 60): 336.2 J/(mol K)
Rotational constants (GHz): 8.704, 2.270, 1.899

12
C3H6N2O
N 1.625 0.467 -0.879
H 1.271 1.303 -0.451
H 2.389 0.492 -1.527
N -0.573 0.678 0.633
H -0.845 -1.373 0.102
C -1.832 0.826 0.659
C 1.055 -0.723 -0.594
H -2.243 1.816 0.816
H 0.346 -1.029 1.362
H -2.528 -0.006 0.530
O 1.409 -1.783 -1.074
C -0.075 -0.668 0.422

CO[P@@](C)(=O)OCCC(C)=O, C6H13O4P:

Harmonic vibrations (cm^-1): 53, 73, 93, 102, 103, 114, 147, 170, 191, 202, 263, 286, 297, 324, 393, 428, 467, 505, 530, 604, 705, 765, 798, 837, 857, 917, 942, 965, 988, 1044, 1093, 1105, 1134, 1191, 1208, 1216, 1238, 1280, 1315, 1346, 1380, 1407, 1422, 1445, 1464, 1472, 1475, 1482, 1489, 1508, 1516, 1519, 1770, 3032, 3045, 3055, 3057, 3072, 3114, 3122, 3134, 3138, 3154, 3161, 3164, 3168
Zero-point energy: 5.335 eV
Entropy at 298.15 K (vibrations below 60 cm^-1 counted as 60): 485.2 J/(mol K)
Rotational constants (GHz): 1.660, 0.649, 0.647

24
C6H13O4P
O -0.329 1.035 0.796
C 1.985 -0.523 0.605
O 2.487 -0.054 -0.396
H 0.926 -1.447 -1.624
H 0.003 2.649 -1.693
O -2.344 1.176 -0.797
P -0.842 0.761 -0.550
H -2.982 1.205 1.178
H 0.240 -1.550 1.337
H -4.235 1.336 -0.083
C 0.006 1.578 -1.880
O -0.899 -0.785 -0.911
H 2.550 -0.960 2.624
H 1.543 0.473 2.397
C 0.226 -1.674 -0.820
H 3.266 0.531 1.946
H -0.197 -2.660 -0.988
C 0.946 -1.627 0.512
H 1.492 -2.568 0.638
H -3.462 -0.232 0.239
C -3.313 0.845 0.206
H 1.036 1.223 -1.894
C 2.378 -0.093 1.985
H -0.481 1.365 -2.828

O=S(=O)(Nc1ccccc1)[C@@H](Cc1ccccc1)c1nncs1, C16H15N3O2S2:

Harmonic vibrations (cm^-1): 15, 23, 27, 35, 56, 60, 77, 96, 125, 158, 163, 194, 239, 253, 274, 296, 338, 348, 375, 411, 417, 439, 486, 508, 518, 551, 556, 576, 614, 621, 625, 628, 645, 671, 699, 710, 713, 753, 768, 786, 794, 829, 844, 855, 857, 860, 913, 916, 924, 942, 957, 989, 990, 1007, 1007, 1019, 1020, 1032, 1050, 1051, 1073, 1103, 1111, 1173, 1174, 1185, 1197, 1201, 1202, 1220, 1234, 1238, 1247, 1269, 1303, 1321, 1336, 1351, 1354, 1378, 1394, 1440, 1442, 1482, 1488, 1501, 1508, 1533, 1534, 1634, 1642, 1650, 1654, 3050, 3072, 3108, 3165, 3171, 3184, 3188, 3192, 3197, 3200, 3209, 3210, 3227, 3247, 3545
Zero-point energy: 7.888 eV
Entropy at 298.15 K (vibrations below 60 cm^-1 counted as 60): 612.5 J/(mol K)
Rotational constants (GHz): 0.309, 0.175, 0.149

38
C16H15N3O2S2
C -0.615 0.557 -0.529
C 1.346 1.450 2.502
H -0.227 -3.321 -4.611
O -1.779 2.903 -0.731
C -0.005 1.781 2.431
C 0.947 0.335 4.603
C -0.241 -3.097 -3.554
H 1.316 -0.224 5.451
H -1.085 0.356 5.296
O -2.596 1.303 0.993
H 2.296 2.549 -3.914
H 0.794 -4.336 -0.579
H 0.851 -4.859 -2.998
C 0.443 1.156 -1.397
N -0.481 2.560 1.330
H 0.253 3.051 0.833
H -1.340 -1.271 -3.809
H 2.870 0.489 3.658
C 1.815 2.151 -3.036
H -2.062 0.141 -2.074
C -0.900 -1.633 -1.742
H -2.373 -0.644 -0.538
C -0.296 -2.511 -0.841
C -1.585 -0.385 -1.245
H -0.124 0.042 0.300
C -0.885 1.393 3.438
H 2.008 1.735 1.696
C -0.403 0.660 4.515
C 1.819 0.737 3.598
C -0.867 -1.939 -3.100
C 0.333 -3.665 -1.289
N 2.356 2.202 -1.855
S 0.280 1.396 -3.092
N 1.558 1.625 -0.907
H -0.323 -2.296 0.221
C 0.363 -3.961 -2.649
S -1.534 1.905 0.258
H -1.926 1.665 3.368